Relaxed molecules, calculated positions (Å). Atoms in the order of the SMILES, hydrogens last

atom x y z
C1 0.091 0.206 3.155
C2 -0.854 0.554 2.286
C3 -0.553 1.203 0.979
O4 -1.129 0.407 -0.058
C5 -0.825 0.896 -1.343
O6 0.520 0.777 -1.678
C7 0.928 -0.509 -2.141
C8 1.075 -1.561 -1.060
O9 -0.146 -2.117 -0.629
H10 -0.153 -0.250 4.103
H11 1.138 0.373 2.937
H12 -1.899 0.374 2.507
H13 -0.992 2.206 0.927
H14 0.525 1.289 0.832
H15 -1.055 1.962 -1.390
H16 -1.454 0.327 -2.029
H17 1.897 -0.340 -2.610
H18 0.225 -0.867 -2.899
H19 1.657 -2.385 -1.474
H20 1.642 -1.138 -0.223
H21 -0.640 -1.409 -0.194

Bonds of each atom but hydrogen, with their lengths:
C1: C2 1.330, H10 1.080, H11 1.082
C2: C1 1.330, C3 1.490, H12 1.083
C3: C2 1.490, O4 1.429, H13 1.096, H14 1.091
O4: C3 1.429, C5 1.408
C5: O4 1.408, O6 1.391, H15 1.092, H16 1.091
O6: C5 1.391, C7 1.426
C7: O6 1.426, C8 1.516, H17 1.090, H18 1.094
C8: C7 1.516, O9 1.409, H19 1.090, H20 1.096
O9: C8 1.409, H21 0.967

Double bond: C1=C2

SMILES: C=CCOCOCCO

atom x y z
C1 1.913 1.760 -0.074
C2 1.267 0.542 0.081
C3 -0.106 0.468 -0.152
C4 -0.857 -0.825 -0.002
C5 -0.252 -1.998 -0.794
O6 0.443 -2.774 0.171
O7 -0.513 -2.785 1.266
C8 -0.781 -1.399 1.428
C9 -0.751 1.641 -0.528
C10 -0.014 2.814 -0.651
N11 1.299 2.892 -0.432
H12 2.980 1.835 0.100
H13 1.828 -0.336 0.375
H14 -1.893 -0.673 -0.301
H15 -1.033 -2.600 -1.259
H16 0.485 -1.690 -1.532
H17 -1.719 -1.331 1.973
H18 0.021 -0.924 1.995
H19 -1.815 1.647 -0.723
H20 -0.503 3.735 -0.940

Bonds of each atom but hydrogen, with their lengths:
C1: C2 1.387, N11 1.337, H12 1.084
C2: C1 1.387, C3 1.395, H13 1.083
C3: C2 1.395, C4 1.503, C9 1.390
C4: C3 1.503, C5 1.539, C8 1.543, H14 1.089
C5: C4 1.539, O6 1.420, H15 1.090, H16 1.088
O6: C5 1.420, O7 1.454
O7: O6 1.454, C8 1.421
C8: C4 1.543, O7 1.421, H17 1.087, H18 1.091
C9: C3 1.390, C10 1.391, H19 1.082
C10: C9 1.391, N11 1.333, H20 1.082
N11: C1 1.337, C10 1.333

Aromatic bonds: C1:C2, C1:N11, C2:C3, C3:C9, C9:C10, C10:N11

SMILES: c1cc(C2COOC2)ccn1

atom x y z
N1 -3.254 -0.769 3.579
C2 -2.823 -1.117 2.426
C3 -1.696 -0.441 1.808
C4 -1.245 -0.797 0.593
C5 -0.137 -0.207 -0.149
C6 0.183 -0.709 -1.413
C7 1.223 -0.181 -2.163
C8 1.982 0.878 -1.665
N9 2.987 1.458 -2.433
C10 1.670 1.390 -0.400
C11 0.633 0.855 0.341
H12 -4.043 -1.351 3.849
H13 -3.268 -1.931 1.845
H14 -1.252 0.361 2.382
H15 -1.756 -1.613 0.087
H16 -0.397 -1.529 -1.817
H17 1.443 -0.583 -3.144
H18 3.385 0.856 -3.133
H19 3.697 1.941 -1.907
H20 2.248 2.215 -0.003
H21 0.420 1.273 1.316

Bonds of each atom but hydrogen, with their lengths:
N1: C2 1.279, H12 1.017
C2: N1 1.279, C3 1.452, H13 1.095
C3: C2 1.452, C4 1.344, H14 1.082
C4: C3 1.344, C5 1.458, H15 1.088
C5: C4 1.458, C6 1.397, C11 1.400
C6: C5 1.397, C7 1.387, H16 1.083
C7: C6 1.387, C8 1.395, H17 1.083
C8: C7 1.395, N9 1.391, C10 1.400
N9: C8 1.391, H18 1.005, H19 1.007
C10: C8 1.400, C11 1.382, H20 1.083
C11: C5 1.400, C10 1.382, H21 1.082

Double bonds: N1=C2, C3=C4
Aromatic bonds: C5:C6, C5:C11, C6:C7, C7:C8, C8:C10, C10:C11

SMILES: N=C/C=C/c1ccc(N)cc1

atom x y z
C1 2.303 0.029 1.313
C2 1.292 -0.059 0.204
O3 1.617 -0.085 -0.976
N4 -0.011 -0.118 0.583
C5 -1.063 -0.313 -0.418
C6 -1.315 0.977 -1.193
O7 -0.770 -1.384 -1.266
C8 -2.284 -0.685 0.332
N9 -3.226 -0.921 0.957
H10 2.882 -0.892 1.323
H11 1.850 0.181 2.290
H12 2.982 0.849 1.095
H13 -0.236 -0.251 1.553
H14 -1.622 1.771 -0.516
H15 -0.394 1.262 -1.696
H16 -2.095 0.803 -1.929
H17 0.090 -1.161 -1.656

Bonds of each atom but hydrogen, with their lengths:
C1: C2 1.503, H10 1.088, H11 1.088, H12 1.087
C2: C1 1.503, O3 1.224, N4 1.358
O3: C2 1.224
N4: C2 1.358, C5 1.465, H13 1.005
C5: N4 1.465, C6 1.526, O7 1.397, C8 1.480
C6: C5 1.526, H14 1.088, H15 1.087, H16 1.086
O7: C5 1.397, H17 0.970
C8: C5 1.480, N9 1.155
N9: C8 1.155

Double bond: C2=O3
Triple bond: C8#N9

SMILES: CC(=O)N[C@@](C)(O)C#N

atom x y z
C1 2.483 0.688 0.642
C2 1.137 0.164 0.439
C3 0.025 -0.264 0.263
C4 -1.323 -0.760 0.025
C5 -2.044 0.005 -1.063
O6 -1.656 0.906 -1.714
Br7 -3.860 -0.712 -1.316
H8 2.655 0.912 1.693
H9 3.230 -0.032 0.317
H10 2.620 1.605 0.072
H11 -1.323 -1.809 -0.276
H12 -1.943 -0.700 0.919

Bonds of each atom but hydrogen, with their lengths:
C1: C2 1.459, H8 1.088, H9 1.087, H10 1.088
C2: C1 1.459, C3 1.204
C3: C2 1.204, C4 1.456
C4: C3 1.456, C5 1.513, H11 1.091, H12 1.090
C5: C4 1.513, O6 1.177, Br7 1.969
O6: C5 1.177
Br7: C5 1.969

Double bond: C5=O6
Triple bond: C2#C3

SMILES: CC#CCC(=O)Br

atom x y z
O1 0.671 -2.531 -0.684
N2 0.685 -1.690 -1.562
O3 0.197 -1.804 -2.675
C4 1.360 -0.346 -1.292
O5 1.816 -0.215 -0.016
C6 0.821 -0.047 1.008
C7 -0.206 0.997 0.701
C8 -1.494 0.934 1.475
C9 -1.486 0.599 0.013
H10 2.206 -0.329 -1.973
H11 0.607 0.380 -1.588
H12 0.335 -1.007 1.193
H13 1.402 0.225 1.886
H14 0.180 1.985 0.487
H15 -1.939 1.867 1.780
H16 -1.613 0.121 2.175
H17 -1.605 -0.442 -0.257
H18 -1.936 1.301 -0.671

Bonds of each atom but hydrogen, with their lengths:
O1: N2 1.216
N2: O1 1.216, O3 1.221, C4 1.528
O3: N2 1.221
C4: N2 1.528, O5 1.361, H10 1.086, H11 1.087
O5: C4 1.361, C6 1.438
C6: O5 1.438, C7 1.496, H12 1.092, H13 1.087
C7: C6 1.496, C8 1.504, C9 1.507, H14 1.082
C8: C7 1.504, C9 1.500, H15 1.078, H16 1.079
C9: C7 1.507, C8 1.500, H17 1.082, H18 1.078

Double bond: O1=N2

SMILES: O=[N+]([O-])COCC1CC1

atom x y z
C1 -3.155 0.221 -1.056
C2 -1.871 0.326 -0.323
F3 -1.990 1.078 0.789
C4 -0.700 -0.222 -0.655
C5 0.586 -0.143 0.037
C6 1.665 -0.855 -0.492
C7 2.901 -0.803 0.136
N8 3.142 -0.098 1.243
C9 2.108 0.584 1.745
C10 0.833 0.598 1.197
H11 -3.040 -0.402 -1.940
H12 -3.495 1.210 -1.359
H13 -3.919 -0.211 -0.412
H14 -0.715 -0.810 -1.563
H15 1.543 -1.448 -1.388
H16 3.739 -1.355 -0.270
H17 2.310 1.156 2.643
H18 0.056 1.177 1.668

Bonds of each atom but hydrogen, with their lengths:
C1: C2 1.482, H11 1.088, H12 1.089, H13 1.089
C2: C1 1.482, F3 1.348, C4 1.335
F3: C2 1.348
C4: C2 1.335, C5 1.462, H14 1.082
C5: C4 1.462, C6 1.397, C10 1.398
C6: C5 1.397, C7 1.387, H15 1.081
C7: C6 1.387, N8 1.334, H16 1.082
N8: C7 1.334, C9 1.337
C9: N8 1.337, C10 1.388, H17 1.084
C10: C5 1.398, C9 1.388, H18 1.077

Double bond: C2=C4
Aromatic bonds: C5:C6, C5:C10, C6:C7, C7:N8, N8:C9, C9:C10

SMILES: C/C(F)=C/c1ccncc1

atom x y z
C1 1.579 -0.184 1.476
C2 0.564 0.258 1.952
C3 -0.704 0.802 2.428
C4 -1.135 2.045 1.613
C5 -0.261 3.220 1.940
C6 0.279 4.049 1.049
N7 -1.160 1.791 0.185
C8 -2.057 0.818 -0.246
C9 -1.761 -0.118 -1.152
O10 -0.503 -0.128 -1.719
C11 0.181 -1.315 -1.711
C12 1.301 -1.382 -2.534
C13 2.068 -2.537 -2.555
C14 1.719 -3.632 -1.765
C15 0.599 -3.552 -0.949
C16 -0.177 -2.395 -0.912
H17 2.471 -0.588 1.063
H18 -0.635 1.062 3.486
H19 -1.474 0.033 2.332
H20 -2.159 2.280 1.922
H21 -0.072 3.375 2.997
H22 0.103 3.929 -0.009
H23 0.902 4.871 1.369
H24 -0.229 1.596 -0.163
H25 -3.064 0.882 0.143
H26 -2.479 -0.824 -1.542
H27 1.555 -0.525 -3.141
H28 2.938 -2.587 -3.194
H29 2.316 -4.531 -1.786
H30 0.323 -4.391 -0.325
H31 -1.029 -2.325 -0.253

Bonds of each atom but hydrogen, with their lengths:
C1: C2 1.205, H17 1.063
C2: C1 1.205, C3 1.460
C3: C2 1.460, C4 1.548, H18 1.092, H19 1.092
C4: C3 1.548, C5 1.500, N7 1.451, H20 1.095
C5: C4 1.500, C6 1.331, H21 1.085
C6: C5 1.331, H22 1.079, H23 1.080
N7: C4 1.451, C8 1.392, H24 1.013
C8: N7 1.392, C9 1.336, H25 1.081
C9: C8 1.336, O10 1.380, H26 1.080
O10: C9 1.380, C11 1.370
C11: O10 1.370, C12 1.391, C16 1.390
C12: C11 1.391, C13 1.387, H27 1.080
C13: C12 1.387, C14 1.395, H28 1.081
C14: C13 1.395, C15 1.388, H29 1.079
C15: C14 1.388, C16 1.394, H30 1.081
C16: C11 1.390, C15 1.394, H31 1.079

Double bonds: C5=C6, C8=C9
Triple bond: C1#C2
Aromatic bonds: C11:C12, C11:C16, C12:C13, C13:C14, C14:C15, C15:C16

SMILES: C#CC[C@@H](C=C)N/C=C\Oc1ccccc1